**Computed isomers (isolated molecules, 298.15 K)**

C7H16O2S (±0.2 kcal/mol)

isomer	enthalpy above the lowest of these (kcal/mol)
CC(C)[C@H](CO)C[S@@](C)=O	0.7
CC(C)[C@H](CO)C[S@](C)=O	0.0

C8H14N4O6S2 (±0.9 kcal/mol)

isomer	enthalpy above the lowest of these (kcal/mol)
C[C@]1(C#CS(C)(=O)=O)C[C@@]1(NN)NOC(=O)S(N)(=O)=O	47.9
CCOCN(C)[C@H](OC(=O)Sc1nnno1)S(C)(=O)=O	0.0

C15H19N3O6 (±0.3 kcal/mol)

isomer	enthalpy above the lowest of these (kcal/mol)
C=C(O)[C@]12NOC[C@@H]1CCCOC[C@H]2OC(=O)c1cncnc1O	0.0
C=C(O)[C@]12NOC[C@@H]1CCCOC[C@@H]2OC(=O)c1cncnc1O	3.7
C=C(O)[C@]12NOC[C@H]1CCCOC[C@H]2OC(=O)c1cncnc1O	3.9
C=C(O)[C@]12NOC[C@H]1CCCOC[C@@H]2OC(=O)c1cncnc1O	2.7

C8H14O3S (±0.2 kcal/mol)

isomer	enthalpy above the lowest of these (kcal/mol)
CS(=O)(=O)[C@H]1CCCC[C@H]1C=O	1.3
CS(=O)(=O)[C@H]1CCCC[C@@H]1C=O	0.0

C6H7N3O2S (±0.5 kcal/mol)

isomer	enthalpy above the lowest of these (kcal/mol)
Cc1[nH]nc(C#N)c1S(C)(=O)=O	54.0
NC(=O)NC(=S)Nc1ccco1	18.9
CC(=O)c1ncnc(SCO)n1	35.4
CC(=O)Nc1csc(C(N)=O)n1	0.0
CS(=O)(=O)c1cc(CC#N)[nH]n1	58.1
CC(=O)Sc1ccnnc1NO	86.5

C8H12O4 (±0.2 kcal/mol)

isomer	enthalpy above the lowest of these (kcal/mol)
COC/C=C\C(=O)CC(=O)OC	1.1
COC/C=C/C(=O)CC(=O)OC	0.0